Acidities, calculated (gas phase, 298.15 K, ±0.5 kcal/mol):

CC(=O)CC1CN1C#N

ion formed: atom, deprotonation enthalpy (kcal/mol)
- [CH2-]C(=O)CC1CN1C#N: C, 354.8

COCNC(=S)NS

- COCNC(=S)N[S-]: S, 324.5
- COCNC(=S)[N-]S: N, 335.2
- COC[N-]C(=S)NS: N, 339.7

CC(=O)C1COC(S)C1

- CC(=O)C1COC([S-])C1: S, 343.7
- CC(=O)[C-]1COC(S)C1: C, 357.1
- [CH2-]C(=O)C1COC(S)C1: C, 357.9

C=CCC(=O)SC

- C=C[CH-]C(=O)SC: C, 347.9

CC(S)=C=O

- CC([S-])=C=O: S, 342.5

COCOC(=O)C(C)N

- COCOC(=O)[C-](C)N: C, 369.4
- COCOC(=O)C(C)[NH-]: N, 382.1